**Computed geometry and vibrations (isolated molecules, Å, at the energy minimum)**

**N#CC[C@@H]1COC(=O)[C@H]1F, C6H6FNO2**

Frequencies (harmonic, cm-1): 68, 70, 126, 193, 219, 283, 326, 364, 410, 531, 552, 627, 670, 720, 864, 877, 928, 936, 1056, 1071, 1105, 1126, 1174, 1207, 1230, 1260, 1271, 1339, 1352, 1380, 1396, 1444, 1481, 1534, 1882, 2299, 3049, 3062, 3067, 3077, 3115, 3144
Zero-point energy: 3.217 eV
Entropy at 298.15 K (vibrations below 60 cm^-1 counted as 60): 393.3 J/(mol K)
Rotational constants (GHz): 2.247, 0.968, 0.840

16
C6H6FNO2
H 1.7096 -1.0763 -1.2543
C 0.8873 0.7172 -1.9260
O -1.6813 0.3698 1.2942
H 0.1836 -1.2364 -2.1099
C -0.0118 -0.6181 -0.0452
H -0.0887 -1.6443 0.3182
H 1.0077 1.1581 0.6766
N 0.9900 1.8020 -2.3118
C 0.7233 -0.6311 -1.3817
C -1.4027 0.0114 -0.0707
C 0.6361 0.1994 1.0502
C -0.5278 0.4599 2.0012
O -0.4810 0.6983 3.1654
F 1.6619 -0.4525 1.6757
H -1.4248 0.9133 -0.6838
H -2.1813 -0.6706 -0.3979

**N#CC[C@@H]1COC(=O)[C@H]1c1ccc(F)cc1, C12H10FNO2**

Frequencies (harmonic, cm-1): 32, 39, 64, 76, 113, 150, 174, 210, 239, 300, 359, 367, 381, 409, 422, 448, 519, 564, 569, 622, 645, 666, 711, 732, 814, 831, 842, 856, 872, 911, 929, 948, 962, 977, 1035, 1054, 1077, 1109, 1115, 1135, 1175, 1182, 1216, 1227, 1261, 1263, 1271, 1308, 1327, 1342, 1346, 1376, 1386, 1424, 1454, 1477, 1530, 1557, 1644, 1662, 1858, 2297, 3021, 3048, 3057, 3064, 3108, 3135, 3175, 3188, 3218, 3218
Zero-point energy: 5.399 eV
Entropy at 298.15 K (vibrations below 60 cm^-1 counted as 60): 489.6 J/(mol K)
Rotational constants (GHz): 0.850, 0.351, 0.278

26
C12H10FNO2
H -1.3165 -1.8794 2.4177
O 2.6163 -1.1355 1.2320
C 2.2760 -0.1940 0.3127
C 0.2736 -1.1231 1.1565
C -1.0422 -0.9548 1.9096
C -0.8804 1.5433 -0.7437
H -1.8398 -0.7197 1.2042
C 0.0826 0.5369 -0.7864
H -0.2050 -0.2722 -4.0835
H -1.0646 2.0685 0.1850
C -0.9746 0.1221 2.8980
F -2.0282 1.5470 -4.1602
H 1.5433 -2.5643 2.2294
C 0.7972 0.1390 0.4688
C 1.4719 -1.5014 2.0165
H 1.4878 -0.9380 2.9516
H -2.3467 2.6748 -1.8621
C -1.3402 1.2178 -3.0564
C -1.6025 1.8930 -1.8800
H 0.1238 -1.8927 0.3958
H 0.7576 0.9656 1.1879
C -0.3869 0.2179 -3.1390
O 3.0625 0.2578 -0.4616
N -0.8769 0.9906 3.6547
C 0.3236 -0.1183 -1.9946
H 1.0881 -0.8811 -2.0531

**N#Cc1ccc([C@@H]2C(=O)OC[C@H]2CC(=O)O)cc1, C13H11NO4**

Frequencies (harmonic, cm-1): 27, 33, 37, 65, 76, 98, 134, 138, 179, 190, 230, 272, 324, 340, 389, 406, 451, 502, 532, 542, 550, 555, 584, 627, 656, 661, 692, 708, 743, 773, 843, 852, 860, 889, 896, 939, 951, 975, 989, 1041, 1068, 1092, 1113, 1129, 1132, 1170, 1183, 1201, 1209, 1223, 1228, 1229, 1285, 1300, 1309, 1329, 1345, 1369, 1381, 1409, 1441, 1448, 1466, 1531, 1551, 1613, 1663, 1816, 1851, 2281, 3019, 3038, 3043, 3063, 3090, 3167, 3180, 3187, 3211, 3212, 3766
Zero-point energy: 6.019 eV
Entropy at 298.15 K (vibrations below 60 cm^-1 counted as 60): 535.6 J/(mol K)
Rotational constants (GHz): 0.608, 0.242, 0.190

29
C13H11NO4
C -0.5518 0.6217 3.0437
C 0.3078 0.3111 2.0030
H 2.8097 0.7389 -2.2259
O -1.1637 1.4065 -3.9795
C -2.1918 -0.9080 2.1372
H 1.0403 1.1735 -0.6735
C 0.8363 -0.8960 -0.1394
H -3.1605 -1.3816 2.1992
H 2.1752 -0.8774 -2.6138
H -0.2576 1.3253 3.8085
C -2.7025 0.3318 4.1851
C 0.9469 0.2143 -1.1872
H -0.3304 -0.6728 -2.6903
N -3.4286 0.5898 5.0498
C -1.8075 0.0130 3.1104
C -0.0688 -0.6039 1.0182
C -0.1089 1.3801 -3.1457
H -1.6158 -1.9314 0.3491
C -0.2272 0.2665 -2.1414
C 2.2876 -0.1241 -1.8300
H 1.2862 0.7711 1.9669
H -1.0170 2.1422 -4.5881
O 2.7333 -1.6228 1.2287
C 2.2972 -1.1281 0.2333
O 0.8039 2.1607 -3.2168
H 0.5052 -1.8159 -0.6345
C -1.3205 -1.2101 1.0997
O 3.0856 -0.6811 -0.7712
H -1.1627 0.4067 -1.5958

**N#Cc1ccc([C@@H]2COC(=O)C2)cc1, C11H9NO2**

Frequencies (harmonic, cm-1): 40, 57, 73, 136, 151, 178, 241, 283, 296, 408, 460, 490, 512, 527, 550, 570, 599, 658, 690, 745, 762, 836, 853, 855, 865, 918, 957, 977, 992, 1039, 1066, 1080, 1109, 1131, 1186, 1189, 1201, 1223, 1235, 1253, 1279, 1312, 1333, 1341, 1379, 1408, 1451, 1474, 1530, 1550, 1613, 1662, 1858, 2282, 3054, 3061, 3070, 3139, 3150, 3180, 3185, 3210, 3212
Zero-point energy: 4.843 eV
Entropy at 298.15 K (vibrations below 60 cm^-1 counted as 60): 447.8 J/(mol K)
Rotational constants (GHz): 2.741, 0.283, 0.278

23
C11H9NO2
C -1.0673 2.1860 2.5400
C 0.3980 0.4390 2.3019
H 1.4342 0.2947 2.5931
N 0.4510 -3.5541 -4.2255
C 1.3042 -0.7854 -2.2470
O -1.7110 3.0252 3.0926
C 0.4200 -2.7791 -3.3654
O -0.1859 1.3886 3.2014
C 0.3756 -1.8236 -2.2967
C 0.2393 1.0436 0.9027
C 1.2495 0.1333 -1.2077
H -1.4074 -1.1096 0.4862
H 2.0588 -0.7029 -3.0152
C -1.0666 1.8158 1.0702
H -1.1523 2.7043 0.4527
H -0.1366 -0.5076 2.3930
H -1.3179 -2.7427 -1.3501
H -1.9366 1.1840 0.8830
C -0.6014 -1.9358 -1.3048
H 1.9700 0.9392 -1.1712
C -0.6437 -1.0110 -0.2740
C 0.2792 0.0366 -0.2116
H 1.0470 1.7616 0.7522

**N#Cc1ccc([C@@H]2COC(=O)[C@@H]2B(O)O)cc1, C11H10BNO4**

Frequencies (harmonic, cm-1): 24, 41, 56, 79, 111, 127, 176, 180, 226, 250, 276, 338, 357, 388, 405, 465, 481, 540, 549, 554, 569, 609, 636, 651, 670, 718, 754, 776, 798, 808, 844, 858, 868, 942, 968, 978, 994, 1003, 1036, 1041, 1067, 1084, 1119, 1136, 1172, 1201, 1208, 1222, 1229, 1235, 1250, 1294, 1316, 1341, 1380, 1401, 1405, 1451, 1461, 1525, 1550, 1611, 1661, 1811, 2281, 3003, 3067, 3101, 3143, 3186, 3192, 3210, 3211, 3681, 3848
Zero-point energy: 5.529 eV
Entropy at 298.15 K (vibrations below 60 cm^-1 counted as 60): 506.3 J/(mol K)
Rotational constants (GHz): 0.826, 0.300, 0.274

27
C11H10BNO4
O -0.1682 3.1080 -1.7359
H -0.3060 -2.8279 2.5027
N 1.8361 -1.7061 5.0114
H -0.9953 -2.3502 0.1789
O -2.2376 2.4279 -0.0197
C 1.3023 0.1028 0.5657
H 2.4331 0.4606 2.3565
H -3.3920 0.4342 0.7275
C 1.6854 -0.1524 1.8750
H 1.7678 0.9232 0.0357
C 1.5075 -1.4842 3.9231
C -0.1078 -0.4241 -1.4808
C -0.2367 -1.7414 0.6508
O 1.1444 1.4055 -2.3346
H -1.6469 3.0428 -0.4799
H 0.8348 -0.3028 -3.4446
H -1.5949 0.7284 -2.5298
C -1.0074 0.8209 -1.6063
C -0.0149 1.9231 -1.8851
H 2.0063 -0.4357 -2.1110
C 1.1057 -1.2116 2.5735
O -2.7784 0.1351 0.0521
C 0.1400 -2.0089 1.9578
C 0.3384 -0.6901 -0.0629
H -0.6137 -1.3106 -1.8574
B -2.0463 1.1638 -0.4523
C 1.0444 -0.0306 -2.4105

**N#Cc1ccc([C@@H]2COC(=O)[C@@H]2C2CC2)cc1, C14H13NO2**

Frequencies (harmonic, cm-1): 39, 41, 53, 69, 118, 124, 151, 170, 225, 251, 281, 299, 351, 407, 414, 455, 493, 541, 549, 568, 621, 652, 670, 712, 753, 774, 790, 810, 837, 853, 862, 882, 892, 939, 968, 979, 996, 1002, 1020, 1041, 1053, 1075, 1078, 1088, 1134, 1135, 1158, 1199, 1202, 1213, 1216, 1226, 1234, 1238, 1253, 1276, 1308, 1317, 1342, 1384, 1400, 1443, 1450, 1476, 1521, 1528, 1549, 1610, 1660, 1853, 2280, 3017, 3060, 3089, 3132, 3140, 3154, 3171, 3182, 3188, 3210, 3211, 3230, 3247
Zero-point energy: 6.546 eV
Entropy at 298.15 K (vibrations below 60 cm^-1 counted as 60): 507.6 J/(mol K)
Rotational constants (GHz): 0.808, 0.301, 0.264

30
C14H13NO2
C 2.8405 0.6407 0.0810
C 1.8652 -0.3464 0.0702
H 1.3377 2.8572 2.1659
H -0.6383 0.7901 -1.3675
H -3.4492 -0.3160 -1.9822
C -2.6328 1.0939 -0.4656
H -0.6288 -3.3685 1.0635
N 4.4560 3.6576 0.8515
C 1.4797 1.9610 1.5801
O -0.6262 -2.0498 -2.6608
C 2.6486 1.7987 0.8353
C -1.2828 -1.1100 -0.4969
C 0.5118 0.9684 1.5587
C -2.7699 0.5121 -1.8462
C -0.5681 -2.0384 -1.4684
H -2.2481 -1.5862 -0.2897
H 3.7475 0.5207 -0.4933
H -2.4694 2.1564 -0.3747
H -1.0244 -1.1089 1.6674
C 3.6509 2.8249 0.8447
C -1.5262 0.2602 -1.0507
C -0.4143 -1.2219 0.7724
H -3.2255 0.6558 0.3250
H 1.0633 -2.8245 1.0841
O 0.2001 -2.9155 -0.7691
H -2.6975 1.1807 -2.6891
C 0.0849 -2.6611 0.6404
H -0.3973 1.0984 2.1308
H 2.0245 -1.2359 -0.5245
C 0.6883 -0.1940 0.8074